Computed geometry and vibrations (gas phase, Å, at the energy minimum)

CC(=O)[C@@H]1C[C@@]1(N)/C(=N/O)[C@H](O)c1cccc2ncncc12, C15H16N4O3

Vibrational wavenumbers, cm⁻¹: 29, 38, 58, 81, 90, 95, 133, 138, 167, 184, 192, 209, 232, 266, 274, 312, 315, 329, 347, 359, 389, 409, 434, 450, 454, 468, 513, 528, 547, 549, 593, 603, 648, 659, 685, 705, 734, 774, 782, 792, 806, 828, 846, 856, 907, 913, 939, 948, 959, 967, 985, 1006, 1012, 1016, 1021, 1027, 1056, 1080, 1086, 1099, 1133, 1136, 1167, 1175, 1208, 1232, 1263, 1271, 1275, 1289, 1314, 1331, 1335, 1345, 1390, 1404, 1415, 1434, 1444, 1453, 1469, 1480, 1482, 1484, 1503, 1516, 1612, 1628, 1658, 1665, 1691, 1747, 3040, 3111, 3115, 3149, 3165, 3178, 3181, 3189, 3189, 3212, 3219, 3256, 3462, 3542, 3569, 3838
Zero-point energy: 791.2 kJ/mol
Entropy at 298.15 K (vibrations below 60 cm^-1 counted as 60): 589.7 J/(mol K)
Rotational constants (GHz): 0.368, 0.288, 0.234

38
C15H16N4O3
C 1.592 1.345 -1.496
C -1.450 -0.258 -2.874
O -1.192 -2.808 1.799
N 1.739 1.594 1.966
H 1.166 -1.044 0.351
C 0.533 -1.305 1.187
H -1.116 -3.817 -0.510
N 2.476 1.048 -2.423
C 2.021 0.306 -3.466
C -0.364 2.004 0.686
C -2.019 0.771 -0.753
C 1.129 -1.109 2.567
H 2.968 2.979 1.825
H -3.400 -0.287 -2.027
H 1.947 1.946 -0.667
H -0.577 -2.253 -1.177
H -2.774 1.002 -0.017
C 0.584 1.209 1.576
C 0.241 0.924 -1.558
C -0.735 1.213 -0.560
N -1.213 -0.085 2.618
H 0.140 2.920 0.387
H -1.700 -0.816 -3.764
O 2.108 2.831 1.423
C -0.380 -3.024 -0.431
H 0.618 -3.417 -0.630
C -0.420 -2.418 0.941
H 2.759 0.058 -4.218
O -1.492 2.397 1.434
N 0.802 -0.130 -3.664
C 0.129 -0.125 2.074
H -1.619 -1.015 2.581
C -2.376 0.039 -1.910
C -0.116 0.181 -2.707
H -1.786 1.593 1.898
H 0.766 -1.797 3.318
H 2.165 -0.820 2.622
H -1.155 0.172 3.597

CC(=O)[C@@H]1C[C@@]1(N)/C(=N\O)[C@H](O)c1cccc2ncncc12, C15H16N4O3

Vibrational wavenumbers, cm⁻¹: 15, 33, 45, 60, 77, 93, 125, 133, 158, 165, 181, 214, 216, 222, 266, 286, 309, 330, 341, 349, 383, 392, 419, 425, 443, 466, 470, 490, 524, 541, 578, 599, 616, 642, 649, 669, 704, 749, 774, 784, 798, 833, 837, 859, 909, 916, 933, 943, 948, 956, 990, 1004, 1009, 1011, 1037, 1040, 1057, 1067, 1092, 1095, 1114, 1139, 1143, 1175, 1209, 1220, 1228, 1259, 1276, 1287, 1329, 1336, 1357, 1371, 1396, 1398, 1408, 1420, 1426, 1449, 1455, 1474, 1483, 1490, 1493, 1517, 1612, 1631, 1662, 1670, 1700, 1741, 2998, 3042, 3113, 3145, 3165, 3178, 3181, 3189, 3197, 3204, 3215, 3250, 3484, 3568, 3752, 3830
Zero-point energy: 787.4 kJ/mol
Entropy at 298.15 K (vibrations below 60 cm^-1 counted as 60): 603.9 J/(mol K)
Rotational constants (GHz): 0.439, 0.204, 0.201

38
C15H16N4O3
C 1.641 0.540 1.129
H -3.018 -0.334 1.883
C -0.498 -1.591 0.158
O -2.797 1.553 0.067
H -4.633 -1.903 -2.059
C 3.030 1.427 -2.630
N -2.189 -0.917 1.882
H 0.255 0.701 2.710
N 3.685 0.508 -1.967
H -3.197 -1.359 -2.963
H 1.976 -0.685 2.830
H -0.676 -2.599 0.507
C -2.844 -1.774 -0.899
H 0.513 -1.366 -0.141
H -3.984 -0.251 -1.851
H -1.342 -0.276 -1.432
H 3.959 -1.822 1.888
O -3.142 -2.720 -0.191
C 3.228 0.223 -0.716
C -0.868 0.860 0.958
C 3.897 -0.768 0.041
C -1.610 -0.994 -0.669
C 2.107 0.888 -0.172
C 0.405 1.168 1.728
C 3.451 -1.071 1.299
H 3.382 1.658 -3.627
H -2.499 -1.875 1.764
N -1.569 1.882 0.651
C 1.513 1.870 -1.003
C 2.321 -0.416 1.840
N 1.952 2.140 -2.212
H -3.181 2.419 -0.094
H 4.751 -1.258 -0.403
H 0.668 2.445 -0.650
H -0.229 2.988 1.696
O 0.614 2.554 1.876
C -3.732 -1.299 -2.014
C -1.341 -0.546 0.787

CC/C=C\C=C/N, C6H11N

Vibrational wavenumbers, cm⁻¹: 28, 43, 166, 220, 238, 277, 302, 423, 542, 544, 613, 666, 746, 780, 804, 881, 950, 986, 1002, 1040, 1090, 1097, 1142, 1216, 1278, 1297, 1320, 1343, 1396, 1411, 1489, 1497, 1505, 1515, 1649, 1670, 1712, 3036, 3037, 3091, 3115, 3119, 3135, 3157, 3188, 3212, 3582, 3687
Zero-point energy: 420.1 kJ/mol
Entropy at 298.15 K (vibrations below 60 cm^-1 counted as 60): 377.6 J/(mol K)
Rotational constants (GHz): 8.285, 1.030, 0.973

18
C6H11N
H -1.514 0.174 -3.444
H 0.220 1.571 0.208
C -1.456 -0.124 -1.291
H -0.971 -2.042 -0.336
H -1.319 0.931 -1.062
H 1.718 2.205 1.917
C -0.759 -0.980 -0.280
C -0.966 -0.414 -2.709
H 2.309 0.792 3.624
H -2.530 -0.317 -1.238
H -1.096 -1.468 -2.955
C 0.567 0.793 0.871
H 0.094 -0.180 -2.802
N 2.037 0.338 2.770
H 0.550 -1.337 1.284
H 1.581 -0.542 2.944
C 0.120 -0.568 0.651
C 1.416 1.169 1.846

CC/C=C\C=C\N, C6H11N

Vibrational wavenumbers, cm⁻¹: 27, 117, 147, 178, 238, 298, 319, 374, 491, 520, 603, 632, 754, 800, 841, 882, 947, 996, 1030, 1045, 1095, 1106, 1173, 1227, 1270, 1300, 1333, 1344, 1354, 1410, 1458, 1496, 1505, 1515, 1648, 1679, 1720, 3033, 3036, 3086, 3113, 3118, 3135, 3156, 3162, 3173, 3566, 3673
Zero-point energy: 419.4 kJ/mol
Entropy at 298.15 K (vibrations below 60 cm^-1 counted as 60): 376.4 J/(mol K)
Rotational constants (GHz): 6.922, 1.010, 0.927

18
C6H11N
C -1.021 0.763 -1.436
H -1.104 0.652 -2.520
C -2.116 1.708 -0.946
C -1.119 -0.588 -0.797
H -1.999 -1.168 -1.054
H -0.044 1.206 -1.246
N 2.909 -0.638 2.039
C 1.773 -1.169 1.439
H -2.021 1.880 0.126
H -3.104 1.283 -1.127
C -0.252 -1.126 0.077
H 1.515 -2.165 1.775
H -2.064 2.670 -1.454
H -0.476 -2.115 0.464
H 1.240 0.472 0.249
H 3.623 -1.311 2.259
C 0.971 -0.527 0.573
H 3.289 0.172 1.579

O=C[C@@H](/C=C\C(=O)O)C(F)(F)F, C6H5F3O3

Vibrational wavenumbers, cm⁻¹: 10, 44, 54, 75, 156, 166, 191, 234, 306, 355, 374, 425, 517, 547, 573, 603, 640, 666, 738, 762, 817, 843, 909, 942, 1015, 1041, 1116, 1158, 1183, 1223, 1263, 1286, 1304, 1345, 1358, 1420, 1467, 1712, 1782, 1794, 2985, 3085, 3186, 3214, 3771
Zero-point energy: 291.0 kJ/mol
Entropy at 298.15 K (vibrations below 60 cm^-1 counted as 60): 451.9 J/(mol K)
Rotational constants (GHz): 1.358, 0.616, 0.515

17
C6H5F3O3
O 1.980 1.074 -0.546
C -0.011 1.517 0.736
H 2.706 3.045 0.300
C 1.346 1.773 0.207
H -1.260 -1.915 -2.052
O 1.825 2.938 0.680
C -0.102 -1.961 0.410
F -1.207 -2.343 1.065
H -1.738 0.374 0.893
O -2.339 -0.260 -1.671
C -0.348 -0.710 -0.412
H -0.410 2.286 1.380
H 0.590 -0.500 -0.927
F 0.857 -1.779 1.315
C -0.748 0.439 0.461
C -1.408 -0.996 -1.466
F 0.267 -2.981 -0.373

CN(C)c1nccc(C(=O)O)n1, C7H9N3O2

Vibrational wavenumbers, cm⁻¹: 49, 69, 78, 111, 136, 155, 168, 229, 280, 354, 396, 444, 476, 565, 575, 594, 663, 740, 753, 790, 812, 866, 875, 994, 1009, 1034, 1089, 1094, 1135, 1166, 1170, 1234, 1237, 1292, 1312, 1384, 1422, 1447, 1457, 1474, 1493, 1497, 1516, 1519, 1584, 1613, 1644, 1840, 3022, 3028, 3111, 3112, 3153, 3177, 3181, 3247, 3606
Zero-point energy: 433.5 kJ/mol
Entropy at 298.15 K (vibrations below 60 cm^-1 counted as 60): 446.4 J/(mol K)
Rotational constants (GHz): 1.809, 0.654, 0.484

21
C7H9N3O2
H -2.104 1.778 2.070
H -2.813 -0.404 -1.210
C -2.120 -1.188 -1.490
H 2.749 0.030 0.156
H 0.718 -2.276 -1.165
C -0.501 0.011 -0.127
C -1.256 1.348 1.552
H -2.204 -1.383 -2.556
N 0.792 0.195 0.201
H -2.384 -2.097 -0.943
H -0.060 -1.967 -2.727
N -1.546 0.552 0.533
C 2.491 1.193 1.575
H 1.133 -0.829 -2.089
H 0.282 2.272 2.792
C 1.035 1.002 1.233
O 2.865 1.899 2.470
C 0.321 -1.500 -1.824
C 0.045 1.627 1.962
N -0.763 -0.766 -1.203
O 3.319 0.504 0.788